**Isomers (computed, gas phase, 298.15 K, machine-learned potential, ±0.6 kcal/mol)**

C10H16N6O3S3

isomer: ΔH relative to the lowest isomer listed (kcal/mol)
- NC(=O)c1nnsc1S(=O)(=O)N[C@@]12CCN[C@@H]1[C@@H](S)CCN2: 0.0
- O=S(=O)(Nc1ncsn1)[C@@]12CNCN[C@@H]1SC[C@@H](/C=N\O)C2: 32.2

C10H14O

- CC[C@H]1C=C[C@@H]([C@@H]2CO2)C=C1: 11.6
- CC#C[C@H]1CC[C@H](C=O)CC1: 0.0

C10H11NO

- O=C1CC[C@@H](c2ccccc2)N1: 0.0
- C[C@@H]1NC(=O)[C@H]1c1ccccc1: 17.2

C10H16O2Si

- C=C/C=C(\C(=O)C(C)=O)[Si](C)(C)C: 25.4
- C#CCC(=O)CCC(=O)[Si](C)(C)C: 45.3
- COc1ccc([SiH2]CCCO)cc1: 33.6
- CCCO[SiH2]c1ccc(OC)cc1: 8.9
- Cc1ccc([SiH2]OCCCO)cc1: 0.0